Calculated forces (±0.2 kcal/mol/Å), one bond to hydrogen stretched or pressed. Atoms in the order of the SMILES, hydrogens last

molecule	bond	relaxed length (Å)	length (Å)	force on H, away from its neighbour (kcal/mol/Å)	energy above the relaxed shape (kcal/mol)
CN(/C=C/c1ccc(N)cc1)CC=O	C3–H18	1.084	0.954	152.8	8.8
C=CC(C=C)S/C=C\CN	C9–H21	1.096	0.965	140.2	8.0
CC(=O)C#CCC(C)(C)C	C8–H17	1.092	1.004	85.0	3.4
C=NOC(=O)COc1ccccc1	C12–H21	1.082	1.189	-64.4	3.9